## Computed reaction thermochemistry (isolated molecules, 298.15 K, ±0.6 kcal/mol)

reaction: type | heat of reaction (kcal/mol) | ΔG (kcal/mol)
- N#CCC(O)CCCO = C=CCC(O)CC#N + O (water): reverse of the addition of water to the C=C bond | 9.5 | -2.2
- CCCSC(C)=O + CF (fluoromethane) = CCCSC(=O)CF + C (methane): reverse of the exchange of groups with methane | -1.6 | 0.2
- COC(=O)Nc1nnno1 + O (water) = O=C(O)Nc1nnno1 + CO (methanol): reverse of the esterification with methanol | 4.0 | 3.6
- CCCC1CC1 + CCCF = FCCCCCC1CC1 + C (methane): reverse of the exchange of groups with methane | -2.7 | -0.7
- OCC1NC1COCCl + Cl (hydrogen chloride) = COCC1NC1CO + ClCl (chlorine): reverse of the chlorination of a saturated carbon | 31.6 | 30.8
- N#CCC=CC1C(O)C1Cl + Cl (hydrogen chloride) = N#CCC=CC1CC1O + ClCl (chlorine): reverse of the chlorination of a saturated carbon | 25.7 | 26.2
- O=S(=O)(C=NO)CCl + Cl (hydrogen chloride) = CS(=O)(=O)C=NO + ClCl (chlorine): reverse of the chlorination of a saturated carbon | 21.4 | 20.9
- NC(=O)C=CNCCCBr = C=CCNC=CC(N)=O + Br (hydrogen bromide): reverse of the addition of hydrogen bromide to the C=C bond | 13.7 | 2.7
- CNC(=O)CNO + O (water) = O=C(O)CNO + CN (methylamine): reverse of the condensation of the acid with methylamine | 7.9 | 7.3
- CC([SiH3])=S + CN (methylamine) = NCC([SiH3])=S + C (methane): reverse of the exchange of groups with methane | -5.9 | -4.0
- C#C (acetylene) + CCc1conc1C = C#Cc1nocc1CC + C (methane): reverse of the exchange of groups with methane | -4.1 | -3.8
- CCCCCCOC = COCCCC1CC1 + [H][H] (hydrogen): reverse of the opening of the three-membered ring with hydrogen | 35.1 | 28.0